Conformers of CC(C)(C)/C=C/C(=O)OCC(F)(F)F, calculated (gas phase, atoms numbered as in the SMILES, hydrogens last, ±0.004 eV):

conformer: shape, ΔE (eV)
1: C1-C2-C5-C6 0°; C5-C6-C7-O8 0°; C6-C7-O9-C10 180°; C7-O9-C10-C11 -180°; O9-C10-C11-F12 -180°, 0.000
2: C1-C2-C5-C6 0°; C5-C6-C7-O8 -1°; C6-C7-O9-C10 -177°; C7-O9-C10-C11 104°; O9-C10-C11-F12 -180°, 0.011
3: C1-C2-C5-C6 1°; C5-C6-C7-O8 2°; C6-C7-O9-C10 -178°; C7-O9-C10-C11 118°; O9-C10-C11-F12 60°, 0.015
4: C1-C2-C5-C6 -121°; C5-C6-C7-O8 180°; C6-C7-O9-C10 -180°; C7-O9-C10-C11 180°; O9-C10-C11-F12 180°, 0.016
5: C1-C2-C5-C6 119°; C5-C6-C7-O8 -179°; C6-C7-O9-C10 -177°; C7-O9-C10-C11 104°; O9-C10-C11-F12 180°, 0.032